## Heats of reaction (calculated, isolated molecules, 298.15 K, from a machine-learned potential, ±0.03 eV)

{"reaction": "OCc1cnc(CO)cn1 -> O=Cc1cnc(CO)cn1 + hydrogen, [H][H]", "type": "loss of hydrogen from the alcohol", "delta_h_ev": 0.765, "delta_g_ev": 0.376}
{"reaction": "O=C(O)c1cccc(Br)n1 + nitric acid, O[N+](=O)[O-] -> O=C(O)c1ccc([N+](=O)[O-])c(Br)n1 + water, O", "type": "nitration of the aromatic ring with nitric acid", "delta_h_ev": -0.852, "delta_g_ev": -0.798}
{"reaction": "CCc1oncc1C(C)O + methane, C -> ethanol, CCO + CCc1oncc1C", "type": "exchange of groups with methane", "delta_h_ev": 0.243, "delta_g_ev": 0.125}
{"reaction": "CCc1oncc1C(C)O + chlorine, ClCl -> CCc1oncc1C(O)CCl + hydrogen chloride, Cl", "type": "chlorination of a saturated carbon", "delta_h_ev": -1.236, "delta_g_ev": -1.204}